Computed reaction enthalpies from bond strengths (isolated molecules, 298.15 K, bond dissociation enthalpies in kJ/mol, from a machine-learned potential, ±2 kJ/mol)

N#CCCc1cccc(CN)c1 + CCl -> C + N#CCCc1cc(Cl)cc(CN)c1
Broken: H-C in N#CCCc1cccc(CN)c1 471, C-Cl in CCl 350
Formed: H-C in C 438, C-Cl in N#CCCc1cc(Cl)cc(CN)c1 405
ΔH = 821 - 843 = -22 kJ/mol